# Acidities, calculated (gas phase, 298.15 K, ±2 kJ/mol)

## CNc1ccncc1Cl

| ion formed | atom | deprotonation enthalpy (kJ/mol) |
| --- | --- | --- |
| C[N-]c1ccncc1Cl | N | 1475 |

## CNc1ccncn1

| ion formed | atom | deprotonation enthalpy (kJ/mol) |
| --- | --- | --- |
| C[N-]c1ccncn1 | N | 1477 |

## CNc1ccnnc1

| ion formed | atom | deprotonation enthalpy (kJ/mol) |
| --- | --- | --- |
| C[N-]c1ccnnc1 | N | 1461 |

## CNc1ccnnc1C#CC(c1ccncn1)S(N)(=O)=O

| ion formed | atom | deprotonation enthalpy (kJ/mol) |
| --- | --- | --- |
| CNc1ccnnc1C#C[C-](c1ccncn1)S(N)(=O)=O | C | 1323 |
| CNc1ccnnc1C#CC(c1ccncn1)S([NH-])(=O)=O | N | 1357 |
| C[N-]c1ccnnc1C#CC(c1ccncn1)S(N)(=O)=O | N | 1381 |